**Geometry (calculated, isolated molecules, Å, at the energy minimum)**

23
C7H9NO4S2
O 1.5643 -0.0193 -1.6749
S -0.4548 2.4707 -0.7738
H 1.6106 3.4257 -0.2422
C 1.1351 3.1069 -1.1646
C 0.4987 -0.5256 -1.4525
C -0.7439 -2.9177 2.2470
H 0.6271 -1.7418 -2.8583
H -1.4556 -0.2344 -0.6968
N -0.1256 1.1704 0.1942
H 1.7046 2.3222 -1.6516
H -0.4844 1.3374 1.1245
H 1.1154 -3.0317 3.4158
C -1.2130 -2.0955 1.1875
C -0.2932 -1.1619 0.7990
O -0.0172 -1.5314 -2.1708
S 1.1536 -1.2823 1.7244
O -1.1291 3.4300 0.0416
H -2.1848 -2.1859 0.7262
H 0.9722 3.9534 -1.8270
C 0.5221 -2.5855 2.6359
O -1.0448 1.9681 -1.9760
H -1.3187 -3.7096 2.7002
C -0.4387 -0.1623 -0.3078

Structure: CS(=O)(=O)N[C@@H](C(=O)O)c1cccs1

21
C9H7N3O2
H -3.2562 -2.6901 1.1856
H 3.4238 2.2873 -0.2286
N -0.0969 -3.3518 0.6396
C -0.0514 0.3363 -0.0160
C -1.8177 -1.1819 0.6173
C -2.3440 1.0054 0.3154
H 3.2982 1.5803 -1.8486
H -0.7444 2.3383 -0.2647
H -3.0911 1.7889 0.3228
C -0.4642 -0.9843 0.3112
C -1.0091 1.3223 -0.0172
N -2.7573 -0.2014 0.6288
O 1.4913 1.8820 -0.8701
C 1.3736 0.6687 -0.3191
C -2.2193 -2.5062 0.9365
H 1.4020 -2.0921 0.1225
C 2.8436 2.2738 -1.1471
C 0.3488 -2.1563 0.3451
N -1.4150 -3.5346 0.9496
O 2.3118 -0.0509 -0.0877
H 2.7734 3.2664 -1.5753

Structure: COC(=O)c1ccnc2cnncc12

31
C14H15NO
H 3.6296 -0.5143 1.7918
H 1.8520 -0.5608 -1.8856
C -3.7123 2.3841 -1.0563
C -0.7565 0.1956 -0.1615
H 1.8874 -3.6826 0.5776
H -0.6130 -0.5975 0.5613
N -6.9957 3.0452 -0.0203
C 0.2720 0.5170 -0.9510
C 2.8724 -1.8147 0.1912
C 2.6365 -3.0448 1.0419
C -4.6347 1.9786 -0.0867
H 3.2216 -2.1099 -0.8066
C -2.4533 1.8128 -1.0937
O 1.6097 -1.1672 0.0683
C -5.9406 2.5677 -0.0491
H -1.7576 2.1349 -1.8550
H 2.2790 -2.7494 2.0275
H 0.1887 1.3098 -1.6853
H 2.3759 0.6045 -0.6739
C -3.0156 0.4343 0.7911
H 3.5617 -3.6056 1.1598
H -3.9919 3.1419 -1.7735
C -2.0789 0.8291 -0.1692
H -2.7418 -0.3262 1.5097
C 3.8860 -0.8989 0.8099
C 5.0382 -0.5644 0.2330
H 5.3000 -0.9401 -0.7481
H 5.7513 0.0821 0.7235
H -4.9955 0.6853 1.5872
C -4.2815 0.9984 0.8397
C 1.6072 -0.1449 -0.8979

Structure: C=C[C@@H](C)OC/C=C/c1ccc(C#N)cc1

10
C3HF3N2O
H -0.5489 -0.8403 1.9590
C 0.3154 0.5837 -1.1237
C -0.3902 0.0593 1.3696
F 0.3080 1.8876 -1.1355
N 0.1365 -1.4926 -0.4355
F -1.5274 0.7906 1.3554
F 0.5692 0.8124 1.9530
N 0.6179 -0.1183 -2.1678
O 0.5084 -1.4179 -1.7464
C 0.0110 -0.2645 -0.0282

Structure: Fc1nonc1C(F)F

33
C9H12N6O4S2
N -0.0256 2.4419 -4.0809
C 0.2574 -1.4464 4.4710
N -0.5346 -0.5758 1.6180
S 0.2745 -2.6494 3.1317
H -0.5396 -0.7216 4.3239
H -1.3085 2.4389 -5.4586
H 0.9443 2.3656 -4.3603
O 0.9230 1.3478 2.0567
C -1.4233 1.4757 -2.3326
N 0.8604 2.1622 -1.9982
H 2.9180 -0.9842 0.0566
S -0.3602 1.0288 1.5379
C 0.7834 -2.3547 0.4866
H 2.4640 -0.1543 -1.3726
N 0.7680 1.8799 -0.6993
O -1.5627 1.6040 2.0372
H 1.6132 -3.0395 0.6640
C 0.5623 -1.5173 1.7486
C -0.3559 1.4039 -0.2082
H 0.0734 -2.0034 5.3861
O -0.8293 1.7406 -5.0046
N 2.3137 -0.9231 -0.7415
C -1.4954 1.1529 -1.0017
C -0.2026 2.0005 -2.7784
H -0.1099 -2.9336 0.2614
C -2.6623 0.5063 -0.4788
N -3.5848 -0.0646 -0.0753
C 1.0696 -1.4642 -0.7053
H 1.2153 -0.9373 4.5430
H -2.2392 1.2968 -3.0133
H 1.4448 -0.9206 1.9750
H -1.4823 -0.9231 1.5709
O 0.2309 -1.2328 -1.5589

Structure: CS[C@@H](CC(N)=O)NS(=O)(=O)c1nnc(NO)cc1C#N

22
C5H13NOS2
O 2.4316 -0.7768 1.0686
H 3.3237 1.5934 -0.0872
N -1.7676 0.8751 -1.6971
H -0.9537 -2.7406 1.4214
H 0.2991 -1.3010 -0.1236
H 0.1026 1.7317 0.1095
H 3.7112 1.7988 1.6422
H 2.4100 2.7750 0.9124
C -1.0207 -0.3667 -1.5383
H -2.2058 0.9091 -2.6067
C 2.9185 1.8121 0.8989
C -0.2981 -0.3893 -0.1974
C -1.8531 -2.1574 1.2370
C 0.6405 0.7975 -0.0521
S 1.7559 0.5175 1.3459
S -1.4573 -0.4006 1.2043
H 1.2578 0.8895 -0.9485
H -1.6391 -1.2684 -1.6170
H -2.5527 -2.3086 2.0554
H -2.3234 -2.4759 0.3096
H -0.2701 -0.4202 -2.3298
H -2.5091 0.9057 -1.0075

Structure: CS[C@@H](CN)C[S@](C)=O